## Conformers (computed, gas phase, atoms numbered as in the SMILES, hydrogens last, from a machine-learned potential, ±0.4 kJ/mol)

### NNc1[nH]nnc1/C(CCc1ccccc1)=N/O

conformer: shape, energy above the lowest (kJ/mol)
- 1: H19-N1-N2-C3 -87°; N1-N2-C3-N4 -35°; N6-C7-C8-C9 24°; C7-C8-C9-C10 97°; C8-C9-C10-C11 -43°, 0.0
- 2: H19-N1-N2-C3 -96°; N1-N2-C3-N4 -27°; N6-C7-C8-C9 -2°; C7-C8-C9-C10 -91°; C8-C9-C10-C11 179°; hydrogen bond N2-H···N17 2.26 Å, 4.9
- 3: H19-N1-N2-C3 -145°; N1-N2-C3-N4 24°; N6-C7-C8-C9 9°; C7-C8-C9-C10 102°; C8-C9-C10-C11 -52°; hydrogen bond N2-H···N17 2.27 Å, 4.9
- 4: H19-N1-N2-C3 96°; N1-N2-C3-N4 26°; N6-C7-C8-C9 6°; C7-C8-C9-C10 73°; C8-C9-C10-C11 57°; hydrogen bond N2-H···N17 2.24 Å, 5.4

### NNc1[nH]nnc1/C(CCc1ccccc1)=N\O

- 1: H19-N1-N2-C3 -146°; N1-N2-C3-N4 24°; N6-C7-C8-C9 29°; C7-C8-C9-C10 62°; C8-C9-C10-C11 54°; hydrogen bond N2-H···O18 1.96 Å, 0.0
- 2: H19-N1-N2-C3 -97°; N1-N2-C3-N4 -20°; N6-C7-C8-C9 -32°; C7-C8-C9-C10 -90°; C8-C9-C10-C11 53°; hydrogen bond N2-H···O18 1.97 Å, 2.5
- 3: H19-N1-N2-C3 -88°; N1-N2-C3-N4 -33°; N6-C7-C8-C9 32°; C7-C8-C9-C10 93°; C8-C9-C10-C11 -47°; hydrogen bond N2-H···O18 2.18 Å, 3.3

### NNc1[nH]nnc1O[C@](C#Cc1ncncn1)(/C=N/O)C(N)=O

- 1: H24-N1-N2-C3 -152°; N1-N2-C3-N4 28°; N6-C7-O8-C9 -92°; C7-O8-C9-C10 -24°; O8-C9-C18-N19 69°; hydrogen bond N1-H···N13 2.24 Å; hydrogen bond N22-H···N6 2.05 Å, 0.0
- 2: H24-N1-N2-C3 89°; N1-N2-C3-N4 30°; N6-C7-O8-C9 -92°; C7-O8-C9-C10 -23°; O8-C9-C18-N19 56°; hydrogen bond N1-H···N17 2.25 Å; hydrogen bond N22-H···N6 2.06 Å, 0.1
- 3: H24-N1-N2-C3 154°; N1-N2-C3-N4 -30°; N6-C7-O8-C9 97°; C7-O8-C9-C10 9°; O8-C9-C18-N19 -124°; hydrogen bond N2-H···O23 2.06 Å; hydrogen bond N22-H···N19 1.95 Å, 11.9
- 4: H24-N1-N2-C3 151°; N1-N2-C3-N4 -49°; N6-C7-O8-C9 -83°; C7-O8-C9-C10 175°; O8-C9-C18-N19 -150°; hydrogen bond N2-H···O23 2.08 Å; hydrogen bond N22-H···N19 1.96 Å, 25.8

### NNc1[nH]nnc1O[C@](C#Cc1ncncn1)(/C=N\O)C(N)=O

- 1: H24-N1-N2-C3 147°; N1-N2-C3-N4 -28°; N6-C7-O8-C9 81°; C7-O8-C9-C10 52°; O8-C9-C18-N19 -66°; hydrogen bond N1-H···N17 2.24 Å, 0.0
- 2: H24-N1-N2-C3 -88°; N1-N2-C3-N4 -28°; N6-C7-O8-C9 103°; C7-O8-C9-C10 5°; O8-C9-C18-N19 -176°; hydrogen bond N2-H···O23 2.07 Å, 2.3
- 3: H24-N1-N2-C3 -92°; N1-N2-C3-N4 -37°; N6-C7-O8-C9 -101°; C7-O8-C9-C10 -49°; O8-C9-C18-N19 -68°; hydrogen bond N22-H···N6 2.00 Å, 13.8
- 4: H24-N1-N2-C3 87°; N1-N2-C3-N4 50°; N6-C7-O8-C9 58°; C7-O8-C9-C10 157°; O8-C9-C18-N19 56°, 14.4
- 5: H24-N1-N2-C3 -79°; N1-N2-C3-N4 -170°; N6-C7-O8-C9 65°; C7-O8-C9-C10 -77°; O8-C9-C18-N19 -171°; hydrogen bond N1-H···O23 2.04 Å, 14.6

### NNc1c(Br)ncc(/N=C/[C@H](O)c2nc[nH]n2)c1/C(Cl)=C/C(=O)O

- 1: H25-N1-N2-C3 -87°; N1-N2-C3-C4 -145°; C7-C8-N9-C10 -79°; N9-C10-C11-O12 -142°; C10-C11-O12-H31 -109°; hydrogen bond O12-H···N17 2.13 Å, 0.0
- 2: H25-N1-N2-C3 101°; N1-N2-C3-C4 -149°; C7-C8-N9-C10 -68°; N9-C10-C11-O12 -136°; C10-C11-O12-H31 -118°; hydrogen bond O12-H···N17 2.11 Å; hydrogen bond O24-H···N14 1.87 Å, 2.4
- 3: H25-N1-N2-C3 -87°; N1-N2-C3-C4 -141°; C7-C8-N9-C10 -56°; N9-C10-C11-O12 -144°; C10-C11-O12-H31 -145°; hydrogen bond O12-H···N14 2.20 Å, 2.4
- 4: H25-N1-N2-C3 -95°; N1-N2-C3-C4 147°; C7-C8-N9-C10 -94°; N9-C10-C11-O12 -142°; C10-C11-O12-H31 -101°; hydrogen bond O12-H···N17 2.17 Å, 4.2
- 5: H25-N1-N2-C3 -86°; N1-N2-C3-C4 -142°; C7-C8-N9-C10 -56°; N9-C10-C11-O12 -135°; C10-C11-O12-H31 -131°; hydrogen bond O12-H···N17 2.12 Å, 8.2

### NNc1c(Br)ncc(/N=C\[C@H](O)c2nc[nH]n2)c1/C(Cl)=C/C(=O)O

- 1: H25-N1-N2-C3 -90°; N1-N2-C3-C4 -130°; C7-C8-N9-C10 -86°; N9-C10-C11-O12 13°; C10-C11-O12-H31 -116°; hydrogen bond O12-H···N17 2.09 Å; hydrogen bond N16-H···O23 2.27 Å, 0.0
- 2: H25-N1-N2-C3 -90°; N1-N2-C3-C4 -140°; C7-C8-N9-C10 -94°; N9-C10-C11-O12 -2°; C10-C11-O12-H31 -76°; hydrogen bond O24-H···N17 1.85 Å, 3.6
- 3: H25-N1-N2-C3 95°; N1-N2-C3-C4 -138°; C7-C8-N9-C10 72°; N9-C10-C11-O12 -105°; C10-C11-O12-H31 -88°; hydrogen bond O12-H···N14 2.26 Å, 3.8